# Bond dissociation enthalpies, calculated (gas phase, 298.15 K, machine-learned potential, ±0.5 kcal/mol)

## CCC#CCS(C)(=O)=O

bond	radicals formed	bond dissociation enthalpy (kcal/mol)
C-C	[CH2]C + [C]#CCS(C)(=O)=O	126.0
C-C	[C]#CCC + [CH2]S(C)(=O)=O	126.0
C-H	[CH2]S(=O)(=O)CC#CCC + [H]	104.7
C-H	[CH2]CC#CCS(C)(=O)=O + [H]	102.4
C-H	CCC#C[CH]S(C)(=O)=O + [H]	90.4
C-H	C[CH]C#CCS(C)(=O)=O + [H]	88.4
C-C	[CH3] + [CH2]C#CCS(C)(=O)=O	79.0
C-S	CCC#CC[S](=O)=O + [CH3]	72.6
C-S	[CH2]C#CCC + C[S](=O)=O	59.3

## CCC#CCS(C)=O

bond	radicals formed	bond dissociation enthalpy (kcal/mol)
C-C	[CH2]C + [C]#CCS(C)=O	125.4
C-C	[C]#CCC + [CH2]S(C)=O	124.3
C-H	[CH2]CC#CCS(C)=O + [H]	102.5
C-H	[CH2]S(=O)CC#CCC + [H]	101.7
C-H	CCC#C[CH]S(C)=O + [H]	89.7
C-H	C[CH]C#CCS(C)=O + [H]	88.2
C-C	[CH3] + [CH2]C#CCS(C)=O	78.6
C-S	CCC#CC[S]=O + [CH3]	55.4
C-S	[CH2]C#CCC + C[S]=O	42.8